Bond dissociation enthalpies (calculated, gas phase, 298.15 K, ±0.02 eV):

COc1ncc(CO)cn1:

{"bond": "C-O", "radicals_formed": "C[O] + OCc1cn[c]nc1", "bond_dissociation_enthalpy_ev": 4.671}
{"bond": "C-H", "radicals_formed": "COc1n[c]c(CO)cn1 + [H]", "bond_dissociation_enthalpy_ev": 4.613}
{"bond": "O-H", "radicals_formed": "COc1ncc(C[O])cn1 + [H]", "bond_dissociation_enthalpy_ev": 4.598}
{"bond": "C-C", "radicals_formed": "COc1nc[c]cn1 + [CH2]O", "bond_dissociation_enthalpy_ev": 4.415}
{"bond": "C-H", "radicals_formed": "[CH2]Oc1ncc(CO)cn1 + [H]", "bond_dissociation_enthalpy_ev": 4.286}
{"bond": "C-H", "radicals_formed": "COc1ncc([CH]O)cn1 + [H]", "bond_dissociation_enthalpy_ev": 3.654}
{"bond": "C-O", "radicals_formed": "[CH2]c1cnc(OC)nc1 + [OH]", "bond_dissociation_enthalpy_ev": 3.542}
{"bond": "C-O", "radicals_formed": "[CH3] + [O]c1ncc(CO)cn1", "bond_dissociation_enthalpy_ev": 3.430}

COc1ncc(Cl)cn1:

{"bond": "C-O", "radicals_formed": "C[O] + Clc1cn[c]nc1", "bond_dissociation_enthalpy_ev": 4.681}
{"bond": "C-H", "radicals_formed": "COc1n[c]c(Cl)cn1 + [H]", "bond_dissociation_enthalpy_ev": 4.671}
{"bond": "C-H", "radicals_formed": "[CH2]Oc1ncc(Cl)cn1 + [H]", "bond_dissociation_enthalpy_ev": 4.294}
{"bond": "C-Cl", "radicals_formed": "COc1nc[c]cn1 + [Cl]", "bond_dissociation_enthalpy_ev": 4.233}
{"bond": "C-O", "radicals_formed": "[CH3] + [O]c1ncc(Cl)cn1", "bond_dissociation_enthalpy_ev": 3.388}

COc1ncc(N(C)C)cn1:

{"bond": "C-O", "radicals_formed": "C[O] + CN(C)c1cn[c]nc1", "bond_dissociation_enthalpy_ev": 4.607}
{"bond": "C-H", "radicals_formed": "COc1n[c]c(N(C)C)cn1 + [H]", "bond_dissociation_enthalpy_ev": 4.506}
{"bond": "C-H", "radicals_formed": "[CH2]Oc1ncc(N(C)C)cn1 + [H]", "bond_dissociation_enthalpy_ev": 4.259}
{"bond": "C-N", "radicals_formed": "COc1nc[c]cn1 + C[N]C", "bond_dissociation_enthalpy_ev": 4.131}
{"bond": "C-H", "radicals_formed": "[CH2]N(C)c1cnc(OC)nc1 + [H]", "bond_dissociation_enthalpy_ev": 3.932}
{"bond": "C-N", "radicals_formed": "C[N]c1cnc(OC)nc1 + [CH3]", "bond_dissociation_enthalpy_ev": 2.968}
{"bond": "C-O", "radicals_formed": "[CH3] + CN(C)c1cnc([O])nc1", "bond_dissociation_enthalpy_ev": 2.914}

COc1ncc(NC(C)=O)cn1:

{"bond": "C-N", "radicals_formed": "COc1nc[c]cn1 + CC([NH])=O", "bond_dissociation_enthalpy_ev": 4.791}
{"bond": "C-O", "radicals_formed": "C[O] + CC(=O)Nc1cn[c]nc1", "bond_dissociation_enthalpy_ev": 4.659}
{"bond": "C-H", "radicals_formed": "COc1n[c]c(NC(C)=O)cn1 + [H]", "bond_dissociation_enthalpy_ev": 4.558}
{"bond": "C-H", "radicals_formed": "[CH2]Oc1ncc(NC(C)=O)cn1 + [H]", "bond_dissociation_enthalpy_ev": 4.278}
{"bond": "C-H", "radicals_formed": "[CH2]C(=O)Nc1cnc(OC)nc1 + [H]", "bond_dissociation_enthalpy_ev": 4.249}
{"bond": "N-H", "radicals_formed": "COc1ncc([N]C(C)=O)cn1 + [H]", "bond_dissociation_enthalpy_ev": 4.126}
{"bond": "C-C", "radicals_formed": "COc1ncc(N[C]=O)cn1 + [CH3]", "bond_dissociation_enthalpy_ev": 3.855}
{"bond": "C-N", "radicals_formed": "COc1ncc([NH])cn1 + C[C]=O", "bond_dissociation_enthalpy_ev": 3.548}
{"bond": "C-O", "radicals_formed": "[CH3] + CC(=O)Nc1cnc([O])nc1", "bond_dissociation_enthalpy_ev": 3.205}